Conformers, computed (isolated molecules, atoms numbered as in the SMILES, hydrogens last, from a machine-learned potential, ±0.1 kcal/mol)

**Cc1ccc([C@@H]2CC[C@@H](c3ccco3)CC2)cc1**

{"conformer": "1", "shape": "C4-C5-C6-C7 -114°; C8-C9-C10-C11 8°; C5 on C6 equatorial; C10 on C9 equatorial", "energy_above_the_lowest_kcal_per_mol": 0.00}
{"conformer": "2", "shape": "C4-C5-C6-C7 -118°; C8-C9-C10-C11 -116°; C5 on C6 equatorial; C10 on C9 equatorial", "energy_above_the_lowest_kcal_per_mol": 0.15}
{"conformer": "3", "shape": "C4-C5-C6-C7 -122°; C8-C9-C10-C11 -3°", "energy_above_the_lowest_kcal_per_mol": 6.87}
{"conformer": "4", "shape": "C4-C5-C6-C7 41°; C8-C9-C10-C11 -119°", "energy_above_the_lowest_kcal_per_mol": 7.05}
{"conformer": "5", "shape": "C4-C5-C6-C7 56°; C8-C9-C10-C11 5°", "energy_above_the_lowest_kcal_per_mol": 7.20}

**COCCOC(=O)/C=C\C(C)(C)C**

{"conformer": "1", "shape": "C1-O2-C3-C4 177°; O2-C3-C4-O5 -68°; C3-C4-O5-C6 -82°; C4-O5-C6-O7 -1°; O5-C6-C8-C9 -180°", "energy_above_the_lowest_kcal_per_mol": 0.00}
{"conformer": "2", "shape": "C1-O2-C3-C4 -179°; O2-C3-C4-O5 69°; C3-C4-O5-C6 83°; C4-O5-C6-O7 0°; O5-C6-C8-C9 -169°", "energy_above_the_lowest_kcal_per_mol": 0.08}
{"conformer": "3", "shape": "C1-O2-C3-C4 177°; O2-C3-C4-O5 -70°; C3-C4-O5-C6 -179°; C4-O5-C6-O7 1°; O5-C6-C8-C9 -180°", "energy_above_the_lowest_kcal_per_mol": 0.16}
{"conformer": "4", "shape": "C1-O2-C3-C4 -179°; O2-C3-C4-O5 -179°; C3-C4-O5-C6 -178°; C4-O5-C6-O7 1°; O5-C6-C8-C9 -180°", "energy_above_the_lowest_kcal_per_mol": 0.46}

**Cc1nncc(F)c1S(=O)(=O)N[C@H]1CCc2cn[nH]c2C1**

{"conformer": "1", "shape": "C6-C8-S9-O10 -166°; C8-S9-N12-C13 -67°; S9-N12-C13-C14 139°", "energy_above_the_lowest_kcal_per_mol": 0.00}
{"conformer": "2", "shape": "C6-C8-S9-O10 166°; C8-S9-N12-C13 -113°; S9-N12-C13-C14 154°", "energy_above_the_lowest_kcal_per_mol": 0.19}
{"conformer": "3", "shape": "C6-C8-S9-O10 -142°; C8-S9-N12-C13 -85°; S9-N12-C13-C14 152°", "energy_above_the_lowest_kcal_per_mol": 0.81}
{"conformer": "4", "shape": "C6-C8-S9-O10 -9°; C8-S9-N12-C13 92°; S9-N12-C13-C14 174°", "energy_above_the_lowest_kcal_per_mol": 0.92}
{"conformer": "5", "shape": "C6-C8-S9-O10 8°; C8-S9-N12-C13 88°; S9-N12-C13-C14 84°", "energy_above_the_lowest_kcal_per_mol": 1.21}

**C=CC(=N)C[SiH3]**

{"conformer": "1", "shape": "C1-C2-C3-N4 180°; C2-C3-C5-Si6 -180°", "energy_above_the_lowest_kcal_per_mol": 0.00}
{"conformer": "2", "shape": "C1-C2-C3-N4 -178°; C2-C3-C5-Si6 -86°", "energy_above_the_lowest_kcal_per_mol": 0.66}
{"conformer": "3", "shape": "C1-C2-C3-N4 -32°; C2-C3-C5-Si6 84°", "energy_above_the_lowest_kcal_per_mol": 2.33}
{"conformer": "4", "shape": "C1-C2-C3-N4 -5°; C2-C3-C5-Si6 -79°", "energy_above_the_lowest_kcal_per_mol": 2.38}
{"conformer": "5", "shape": "C1-C2-C3-N4 -31°; C2-C3-C5-Si6 -76°", "energy_above_the_lowest_kcal_per_mol": 2.43}

**[N-]=[N+]=CCc1ccco1**

{"conformer": "1", "shape": "N2-C3-C4-C5 -104°; C3-C4-C5-C6 -115°", "energy_above_the_lowest_kcal_per_mol": 0.00}
{"conformer": "2", "shape": "N2-C3-C4-C5 87°; C3-C4-C5-C6 -110°", "energy_above_the_lowest_kcal_per_mol": 0.11}
{"conformer": "3", "shape": "N2-C3-C4-C5 28°; C3-C4-C5-C6 -113°", "energy_above_the_lowest_kcal_per_mol": 0.31}

**C=C(C)C(=O)/C=C/[C@H](O)C(=C)C**

{"conformer": "1", "shape": "C1-C2-C4-O5 167°; C2-C4-C6-C7 167°; C6-C7-C8-O9 -1°; C7-C8-O9-H21 -75°; C7-C8-C10-C11 17°", "energy_above_the_lowest_kcal_per_mol": 0.00}
{"conformer": "2", "shape": "C1-C2-C4-O5 -170°; C2-C4-C6-C7 -170°; C6-C7-C8-O9 11°; C7-C8-O9-H21 61°; C7-C8-C10-C11 -105°", "energy_above_the_lowest_kcal_per_mol": 0.01}
{"conformer": "3", "shape": "C1-C2-C4-O5 -150°; C2-C4-C6-C7 33°; C6-C7-C8-O9 8°; C7-C8-O9-H21 -178°; C7-C8-C10-C11 -117°", "energy_above_the_lowest_kcal_per_mol": 0.67}
{"conformer": "4", "shape": "C1-C2-C4-O5 -171°; C2-C4-C6-C7 -174°; C6-C7-C8-O9 0°; C7-C8-O9-H21 -71°; C7-C8-C10-C11 132°", "energy_above_the_lowest_kcal_per_mol": 0.83}
{"conformer": "5", "shape": "C1-C2-C4-O5 -172°; C2-C4-C6-C7 -175°; C6-C7-C8-O9 -122°; C7-C8-O9-H21 52°; C7-C8-C10-C11 -109°", "energy_above_the_lowest_kcal_per_mol": 0.94}